# Enthalpies of isomers, calculated (gas phase, 298.15 K)

## C4H11BBrNO2 (±0.4 kcal/mol)

isomer               ΔH relative to the lowest isomer listed (kcal/mol)
NCCC[C@@H](Br)B(O)O  1.9
NC[C@@H](Br)CCB(O)O  0.0

## C8H11NO (±0.5 kcal/mol)

isomer                  ΔH relative to the lowest isomer listed (kcal/mol)
C=C(C)C/C(C#CC)=N/O     82.2
CC#C/N=C/C=C/COC        77.9
C#CC[C@@](O)(C#N)C(C)C  45.1
C=C(C)C[C@@H](C=O)CC#N  22.4
C=C(C)[C@@H](C=O)CCC#N  21.9
CN(C)c1ccc(O)cc1        12.4
NCc1ccccc1CO            3.2
CC(C)c1ccc(O)cn1        0.0

## C4H7NO2S2 (±0.4 kcal/mol)

isomer                     ΔH relative to the lowest isomer listed (kcal/mol)
C=CCSSC[N+](=O)[O-]        90.5
C#CCS(=O)(=O)NCS           65.6
CS(=O)(=O)/C=C/C=N/S       55.0
C[S@@](=O)C[C@](O)(S)C#N   44.9
C[S@@](=O)[C@@](O)(C#N)CS  42.4
CS(=O)(=O)C[C@@H](S)C#N    32.6
NC(=O)CSSCC=O              6.8
NC(=O)CC(=O)SCS            0.0

## C7H11NO5 (±0.6 kcal/mol)

isomer                         ΔH relative to the lowest isomer listed (kcal/mol)
CC(=O)OCC(=O)OC(=O)CCN         25.5
COC(=O)CC(=O)N(C)CC(=O)O       19.6
CC(=O)NCC(=O)OCOC(C)=O         16.1
COC(=O)CC(=O)NCOC(C)=O         15.2
C[C@@H](CC(=O)O)OC(=O)CC(N)=O  0.0

## C7H10F2O2 (±0.2 kcal/mol)

isomer                    ΔH relative to the lowest isomer listed (kcal/mol)
C=CO[C@@H](/C=C\C(F)F)OC  1.9
C=CO[C@@H](/C=C/C(F)F)OC  0.0

## C10H15NO8S (±0.3 kcal/mol)

isomer                                                    ΔH relative to the lowest isomer listed (kcal/mol)
C[C@@]1(CO)SCC[C@](O)(C(=O)OCC(=O)O)[C@@H]1[N+](=O)[O-]   6.2
C[C@@]1(CO)SCC[C@@](O)(C(=O)OCC(=O)O)[C@H]1[N+](=O)[O-]   3.9
C[C@@]1(CO)SCC[C@](O)(C(=O)OCC(=O)O)[C@H]1[N+](=O)[O-]    0.5
C[C@@]1(CO)SCC[C@@](O)(C(=O)OCC(=O)O)[C@@H]1[N+](=O)[O-]  0.0

## C10H9BrO3 (±0.2 kcal/mol)

isomer                   ΔH relative to the lowest isomer listed (kcal/mol)
O=C(/C=C\Br)OCOc1ccccc1  2.8
O=C(/C=C/Br)OCOc1ccccc1  0.0

## C10H14 (±0.5 kcal/mol)

isomer                            ΔH relative to the lowest isomer listed (kcal/mol)
C#C[C@@H]1CCCC[C@@H]1C=C          17.0
C=CC/C=C/C=C/C=C/C                14.2
CC(C)[C@H]1[C@@H]2C=CC=C[C@@H]21  0.0